Conformers, computed (gas phase, atoms numbered as in the SMILES, hydrogens last, ±0.4 kJ/mol):

C=CCOCNC(C)=O

conformer,shape,relative energy (kJ/mol)
1,C1-C2-C3-O4 -114°; C2-C3-O4-C5 76°; C3-O4-C5-N6 77°; O4-C5-N6-C7 -103°; C5-N6-C7-C8 177°,0.00
2,C1-C2-C3-O4 -1°; C2-C3-O4-C5 177°; C3-O4-C5-N6 70°; O4-C5-N6-C7 -100°; C5-N6-C7-C8 179°,3.44
3,C1-C2-C3-O4 -124°; C2-C3-O4-C5 60°; C3-O4-C5-N6 58°; O4-C5-N6-C7 68°; C5-N6-C7-C8 14°,9.03
4,C1-C2-C3-O4 -121°; C2-C3-O4-C5 74°; C3-O4-C5-N6 -177°; O4-C5-N6-C7 76°; C5-N6-C7-C8 16°,13.97
5,C1-C2-C3-O4 1°; C2-C3-O4-C5 180°; C3-O4-C5-N6 -180°; O4-C5-N6-C7 -73°; C5-N6-C7-C8 -16°,14.51

CSc1ccc2cccc(NS(=O)(=O)C3CCCCCCC3)c2n1

conformer,shape,relative energy (kJ/mol)
1,C1-S2-C3-C4 177°; C9-C10-N11-S12 29°; C10-N11-S12-O13 -174°; N11-S12-C15-C16 -74°,0.00
2,C1-S2-C3-C4 179°; C9-C10-N11-S12 -44°; C10-N11-S12-O13 -171°; N11-S12-C15-C16 -54°; hydrogen bond N11-H···N24 2.14 Å,1.88
3,C1-S2-C3-C4 -177°; C9-C10-N11-S12 -29°; C10-N11-S12-O13 38°; N11-S12-C15-C16 59°,3.67
4,C1-S2-C3-C4 -179°; C9-C10-N11-S12 -68°; C10-N11-S12-O13 49°; N11-S12-C15-C16 -161°,6.32

CS(=O)(=O)C/C(=N\O)c1ccc(N)cc1

conformer,shape,relative energy (kJ/mol)
1,C1-S2-C5-C6 56°; S2-C5-C6-N7 -92°; C6-N7-O8-H21 -175°; C5-C6-C9-C10 160°; C11-C12-N13-H24 158°,0.00
2,C1-S2-C5-C6 -56°; S2-C5-C6-N7 92°; C6-N7-O8-H21 176°; C5-C6-C9-C10 22°; C11-C12-N13-H24 -157°,0.31

COC[C@H](C)C[N+](=O)[O-]

conformer,shape,relative energy (kJ/mol)
1,C1-O2-C3-C4 179°; O2-C3-C4-C5 -180°; C3-C4-C6-N7 -180°; C4-C6-N7-O8 -117°,0.00
2,C1-O2-C3-C4 173°; O2-C3-C4-C5 60°; C3-C4-C6-N7 -61°; C4-C6-N7-O8 -66°,0.02
3,C1-O2-C3-C4 -172°; O2-C3-C4-C5 -176°; C3-C4-C6-N7 72°; C4-C6-N7-O8 -80°,0.64
4,C1-O2-C3-C4 -178°; O2-C3-C4-C5 64°; C3-C4-C6-N7 -173°; C4-C6-N7-O8 63°,1.08
5,C1-O2-C3-C4 73°; O2-C3-C4-C5 178°; C3-C4-C6-N7 -175°; C4-C6-N7-O8 -117°,3.67

CS(=O)(=O)C/C=C\c1cccc(S(C)(=O)=O)c1

conformer,shape,relative energy (kJ/mol)
1,C1-S2-C5-C6 169°; S2-C5-C6-C7 -107°; C6-C7-C8-C9 -140°; C11-C12-S13-C14 -114°,0.00
2,C1-S2-C5-C6 52°; S2-C5-C6-C7 109°; C6-C7-C8-C9 124°; C11-C12-S13-C14 -118°,10.73
3,C1-S2-C5-C6 68°; S2-C5-C6-C7 -109°; C6-C7-C8-C9 -54°; C11-C12-S13-C14 -90°,12.87
4,C1-S2-C5-C6 66°; S2-C5-C6-C7 -108°; C6-C7-C8-C9 -57°; C11-C12-S13-C14 -92°,12.94
5,C1-S2-C5-C6 -69°; S2-C5-C6-C7 112°; C6-C7-C8-C9 -132°; C11-C12-S13-C14 -88°,13.28

N#Cc1ccc(CC(=O)SCN)cc1

conformer,shape,relative energy (kJ/mol)
1,C5-C6-C7-C8 72°; C6-C7-C8-O9 -82°; C7-C8-S10-C11 -174°; C8-S10-C11-N12 68°; S10-C11-N12-H21 57°,0.00
2,C5-C6-C7-C8 -105°; C6-C7-C8-O9 -84°; C7-C8-S10-C11 -176°; C8-S10-C11-N12 -70°; S10-C11-N12-H21 64°,0.68
3,C5-C6-C7-C8 -98°; C6-C7-C8-O9 9°; C7-C8-S10-C11 -179°; C8-S10-C11-N12 70°; S10-C11-N12-H21 57°,4.95
4,C5-C6-C7-C8 -107°; C6-C7-C8-O9 -78°; C7-C8-S10-C11 -175°; C8-S10-C11-N12 -75°; S10-C11-N12-H21 -164°,11.31
5,C5-C6-C7-C8 71°; C6-C7-C8-O9 -80°; C7-C8-S10-C11 -175°; C8-S10-C11-N12 174°; S10-C11-N12-H21 61°,11.81